Heats of reaction, computed (isolated molecules, 298.15 K, machine-learned potential, ±3 kJ/mol):

| reaction | type | reaction enthalpy (kJ/mol) |
| --- | --- | --- |
| CC(=O)CNC(=S)NBr + C ⇌ CC(C)=O + CNC(=S)NBr | exchange of groups with methane | 21.6 |
| CC(=O)CNC(=S)NBr + ClCl ⇌ O=C(CCl)CNC(=S)NBr + Cl | chlorination of a saturated carbon | -98.9 |
| CC(=O)CNC(=S)NBr + C#N ⇌ CC(O)(C#N)CNC(=S)NBr | addition of hydrogen cyanide to the carbonyl group | -43.8 |
| CC(=O)CNC(=S)NBr + CN ⇌ CN=C(C)CNC(=S)NBr + O | imine formation with methylamine | -9.5 |
| CC(=O)CNC(=S)NBr + [H][H] ⇌ CC(O)CNC(=S)NBr | hydrogenation of the C=O bond | -58.3 |
| CC(=O)CNC(=S)NBr + NO ⇌ CC(CNC(=S)NBr)=NO + O | oxime formation | -42.9 |
| CC(=O)CNC(=S)NBr + ClCl ⇌ CC(=O)C(Cl)NC(=S)NBr + Cl | chlorination of a saturated carbon | -113.7 |
| CC(=O)CNC(=S)NBr + O ⇌ CC(O)(O)CNC(=S)NBr | hydration of the carbonyl group | -23.0 |